# Bond lengths and angles, calculated (isolated molecules, atoms numbered as in the SMILES, hydrogens last)

## CNc1nc(NO)c(C)nc1SC

bond: length (Å)
C1-N2: 1.449
N2-C3: 1.367
C3:N4: 1.323
N4:C5: 1.338
C5-N6: 1.412
N6-O7: 1.435
C5:C8: 1.388
C8-C9: 1.496
C8:N10: 1.346
N10:C11: 1.315
C11-S12: 1.760
S12-C13: 1.796
C11:C3: 1.421

angle: value (degrees)
C1-N2-C3: 119.7
N2-C3-N4: 118.9
N2-C3-C11: 121.0
N4-C3-C11: 120.0
C3-N4-C5: 117.7
N4-C5-N6: 115.1
N4-C5-C8: 123.0
N6-C5-C8: 121.9
C5-N6-O7: 110.4
C5-C8-C9: 123.4
C5-C8-N10: 118.9
C9-C8-N10: 117.7
C8-N10-C11: 119.1
N10-C11-S12: 120.4

## Nc1ccc([C@H](NCl)C(=O)O)cc1

bond: length (Å)
N1-C2: 1.392
C2:C3: 1.396
C3:C4: 1.387
C4:C5: 1.394
C5-C6: 1.510
C6-N7: 1.464
N7-Cl8: 1.752
C6-C9: 1.519
C9=O10: 1.203
C9-O11: 1.341
C5:C12: 1.393
C12:C13: 1.385
C13:C2: 1.397

angle: value (degrees)
N1-C2-C3: 120.7
N1-C2-C13: 120.5
C3-C2-C13: 118.7
C2-C3-C4: 120.6
C3-C4-C5: 120.8
C4-C5-C6: 121.5
C4-C5-C12: 118.6
C6-C5-C12: 119.8
C5-C6-N7: 107.9
C5-C6-C9: 110.0
N7-C6-C9: 112.2
C6-N7-Cl8: 109.2
C6-C9-O10: 124.2
C6-C9-O11: 112.1

## C#CCNC

bond: length (Å)
C1#C2: 1.206
C2-C3: 1.473
C3-N4: 1.456
N4-C5: 1.456

angle: value (degrees)
C1-C2-C3: 177.4
C2-C3-N4: 114.8
C3-N4-C5: 112.7

## OCC[SiH2]OC[C@H]1CO1

bond: length (Å)
O1-C2: 1.417
C2-C3: 1.531
C3-Si4: 1.865
Si4-O5: 1.643
O5-C6: 1.414
C6-C7: 1.495
C7-C8: 1.461
C8-O9: 1.434
O9-C7: 1.433

angle: value (degrees)
O1-C2-C3: 111.5
C2-C3-Si4: 116.5
C3-Si4-O5: 113.7
Si4-O5-C6: 124.2
O5-C6-C7: 107.9
C6-C7-C8: 120.9
C6-C7-O9: 115.1
C8-C7-O9: 59.4
C7-C8-O9: 59.3
C8-O9-C7: 61.3

## COC[C@H](CCCO)C(=O)O

bond: length (Å)
C1-O2: 1.417
O2-C3: 1.419
C3-C4: 1.519
C4-C5: 1.529
C5-C6: 1.539
C6-C7: 1.520
C7-O8: 1.415
C4-C9: 1.518
C9=O10: 1.204
C9-O11: 1.346

angle: value (degrees)
C1-O2-C3: 111.2
O2-C3-C4: 108.0
C3-C4-C5: 114.2
C3-C4-C9: 107.5
C5-C4-C9: 114.1
C4-C5-C6: 114.1
C5-C6-C7: 113.5
C6-C7-O8: 113.4
C4-C9-O10: 123.9
C4-C9-O11: 113.9
O10-C9-O11: 122.2

## CS[C@H]1CCC[C@H]2CCCC[C@@H]21

bond: length (Å)
C1-S2: 1.801
S2-C3: 1.820
C3-C4: 1.527
C4-C5: 1.524
C5-C6: 1.521
C6-C7: 1.523
C7-C8: 1.526
C8-C9: 1.523
C9-C10: 1.523
C10-C11: 1.524
C11-C12: 1.526
C12-C3: 1.533
C12-C7: 1.537

angle: value (degrees)
C1-S2-C3: 101.6
S2-C3-C4: 111.4
S2-C3-C12: 114.3
C4-C3-C12: 111.8
C3-C4-C5: 111.4
C4-C5-C6: 110.6
C5-C6-C7: 111.5
C6-C7-C8: 111.3
C6-C7-C12: 111.5
C8-C7-C12: 110.8
C7-C8-C9: 112.0
C8-C9-C10: 110.5
C9-C10-C11: 111.2
C10-C11-C12: 111.9